Distorted molecules, calculated positions (Å), relaxed positions (Å), forces (kcal/mol/Å, ±0.2) and work on the way back, half of force times distance (kcal/mol). Atoms in the order of the SMILES, hydrogens last

# C=CC[C@H](CN)C(=C)C

atom x y z x0 y0 z0 Fx Fy Fz work
C1 0.897 -2.284 -2.015 0.874 -2.297 -2.010 45.7 -35.5 9.0 -0.3
C2 0.535 -2.159 -0.742 0.540 -2.079 -0.739 20.8 17.1 44.1 0.8
C3 -0.652 -1.300 -0.296 -0.670 -1.319 -0.296 6.6 -16.5 -41.1 0.1
C4 -0.289 -0.133 0.641 -0.332 -0.181 0.677 -53.8 -106.3 86.2 5.3
C5 -1.604 0.564 1.061 -1.621 0.540 1.102 -7.9 -48.7 52.9 1.7
N6 -1.506 1.512 2.189 -1.472 1.565 2.125 -29.4 159.3 -236.2 11.3
C7 0.580 0.812 0.162 0.676 0.786 0.107 191.1 52.3 -53.6 10.0
C8 1.900 1.019 0.715 1.782 1.105 0.785 -103.4 -2.3 40.6 7.4
C9 0.432 1.303 -1.282 0.378 1.393 -1.233 -70.4 53.7 67.2 6.0
H10 1.884 -2.877 -2.227 1.763 -2.852 -2.272 -51.2 29.6 -2.3 3.5
H11 0.236 -1.872 -2.756 0.262 -1.927 -2.822 6.6 -1.5 -14.0 0.6
H12 1.230 -2.536 0.086 1.181 -2.462 0.048 -25.6 9.1 -27.9 1.5
H13 -1.087 -0.944 -1.288 -1.199 -0.927 -1.168 -1.0 -7.0 33.2 2.0
H14 -1.338 -1.982 0.238 -1.361 -1.998 0.212 -2.5 12.9 -6.9 0.0
H15 0.163 -0.747 1.572 0.108 -0.623 1.578 -18.7 40.4 -35.6 2.9
H16 -2.000 0.929 0.126 -2.085 0.998 0.226 -16.5 15.4 5.8 1.5
H17 -2.251 -0.230 1.532 -2.329 -0.205 1.470 4.8 11.8 -27.9 0.8
H18 -1.126 1.128 2.870 -1.131 1.147 2.982 92.8 -115.0 184.3 9.0
H19 -0.676 2.178 1.861 -0.766 2.232 1.841 -54.3 -27.5 23.7 1.5
H20 2.004 0.763 1.817 1.998 0.657 1.746 2.2 -5.2 -33.8 1.5
H21 2.479 1.876 0.461 2.501 1.810 0.391 12.0 4.3 -19.1 0.7
H22 0.486 0.605 -2.032 0.370 0.627 -2.010 0.2 -44.5 -33.5 -0.9
H23 1.101 2.081 -1.484 1.131 2.134 -1.495 30.0 22.9 -4.4 1.1
H24 -0.578 1.837 -1.307 -0.599 1.878 -1.246 21.8 -19.0 -10.6 -0.9

Sum of the work: 67.0 kcal/mol. Energy above the relaxed shape: 65.5 kcal/mol

# C=CC(=O)Cc1ccc([N+](=O)[O-])cc1

atom x y z x0 y0 z0 Fx Fy Fz work
C1 2.846 1.257 -0.583 2.869 1.247 -0.601 7.6 -0.8 -28.8 0.4
C2 2.821 1.152 0.742 2.823 1.131 0.729 -8.7 -28.1 -11.6 0.4
C3 2.181 0.009 1.433 2.161 0.024 1.453 -2.4 20.4 40.5 0.6
O4 2.109 0.036 2.665 2.105 0.042 2.668 3.7 -3.6 -22.9 -0.1
C5 1.521 -1.100 0.688 1.514 -1.110 0.675 -8.4 11.9 -42.2 0.2
C6 0.114 -0.699 0.203 0.124 -0.727 0.225 29.7 -11.5 13.1 0.5
C7 -0.796 -0.245 1.139 -0.806 -0.263 1.157 -9.4 3.2 10.0 0.1
C8 -2.082 0.080 0.772 -2.088 0.089 0.763 1.8 2.7 -33.6 0.2
C9 -2.425 -0.008 -0.591 -2.428 -0.032 -0.576 9.0 -12.7 14.2 0.2
N10 -3.788 0.332 -0.999 -3.784 0.334 -1.001 8.5 2.2 -18.0 0.0
O11 -4.031 0.244 -2.206 -4.055 0.220 -2.188 -5.0 1.5 14.8 0.2
O12 -4.566 0.703 -0.140 -4.559 0.729 -0.144 -4.5 -0.6 -0.6 0.0
C13 -1.538 -0.495 -1.548 -1.530 -0.489 -1.527 16.3 7.7 45.8 0.6
C14 -0.242 -0.839 -1.122 -0.250 -0.835 -1.114 -22.5 8.5 -7.5 0.1
H15 3.353 2.095 -1.065 3.352 2.093 -1.068 -5.3 -4.6 4.2 0.0
H16 2.442 0.499 -1.279 2.419 0.516 -1.257 2.2 12.4 15.9 0.3
H17 3.302 1.860 1.364 3.265 1.880 1.373 4.3 13.8 12.8 0.1
H18 1.467 -1.936 1.334 1.463 -1.958 1.355 -3.5 -18.8 16.8 0.4
H19 2.102 -1.390 -0.195 2.120 -1.392 -0.185 -0.5 1.1 5.0 0.0
H20 -0.515 -0.144 2.176 -0.520 -0.175 2.196 3.6 -1.2 1.5 0.0
H21 -2.787 0.446 1.470 -2.820 0.449 1.469 -13.0 4.5 11.3 0.2
H22 -1.841 -0.563 -2.541 -1.837 -0.570 -2.557 -8.9 -3.8 -33.7 0.3
H23 0.474 -1.190 -1.834 0.462 -1.198 -1.842 5.4 -4.4 -6.8 0.0

Sum of the work: 4.6 kcal/mol. Energy above the relaxed shape: 4.6 kcal/mol

# C[Si](C)(C)[C@H](O)/C=C\C(=O)c1ccncc1

atom x y z x0 y0 z0 Fx Fy Fz work
C1 -1.504 1.450 -0.873 -1.528 1.471 -0.914 -19.1 11.3 -27.2 0.9
Si2 -0.655 0.774 -2.375 -0.631 0.765 -2.385 36.1 10.2 2.2 0.4
C3 0.150 2.188 -3.426 0.120 2.118 -3.423 -32.4 -59.7 -44.9 2.5
C4 -1.755 -0.294 -3.348 -1.782 -0.295 -3.399 -23.5 -16.7 -47.8 1.5
C5 0.813 -0.377 -1.838 0.825 -0.357 -1.836 68.3 55.7 -10.0 1.0
O6 1.382 -0.931 -3.095 1.334 -0.913 -3.060 -26.1 10.7 22.2 1.1
C7 0.499 -1.389 -0.874 0.379 -1.433 -0.921 -34.1 -70.6 -152.3 7.2
C8 0.291 -1.390 0.370 0.269 -1.416 0.423 -49.5 -50.4 155.2 5.3
C9 0.632 -0.280 1.243 0.675 -0.284 1.266 25.5 16.0 9.6 0.6
O10 1.100 0.736 0.765 1.068 0.775 0.798 1.9 23.0 -8.4 0.3
C11 0.626 -0.376 2.724 0.625 -0.448 2.757 -49.0 -65.3 35.9 3.0
C12 1.339 0.486 3.562 1.352 0.442 3.545 4.9 -1.9 -44.4 0.5
C13 1.390 0.362 4.895 1.300 0.312 4.925 -115.9 -97.9 -13.2 7.5
N14 0.487 -0.578 5.455 0.573 -0.616 5.558 69.8 47.4 50.0 4.7
C15 -0.161 -1.446 4.754 -0.132 -1.453 4.796 -11.5 -19.2 11.3 0.1
C16 -0.136 -1.410 3.375 -0.134 -1.418 3.405 42.6 55.7 -5.7 -0.3
H17 -0.862 2.123 -0.361 -0.878 2.110 -0.319 13.6 8.4 16.8 0.2
H18 -1.928 0.705 -0.231 -1.911 0.682 -0.265 0.3 -10.6 11.5 -0.1
H19 -2.353 2.061 -1.222 -2.379 2.063 -1.255 3.5 -4.0 0.1 -0.1
H20 0.840 2.709 -2.824 0.819 2.714 -2.835 18.9 18.4 10.5 -0.2
H21 0.672 1.664 -4.348 0.661 1.695 -4.269 -21.5 28.4 42.8 2.2
H22 -0.695 2.823 -3.791 -0.651 2.787 -3.809 20.7 -5.2 4.6 0.5
H23 -2.547 0.294 -3.865 -2.577 0.310 -3.837 5.1 -4.9 14.4 0.1
H24 -2.248 -1.123 -2.805 -2.253 -1.067 -2.788 7.1 11.1 -3.3 0.3
H25 -1.227 -0.735 -4.235 -1.241 -0.785 -4.209 -2.5 3.8 21.9 0.2
H26 1.614 0.294 -1.330 1.561 0.289 -1.355 -28.4 -14.6 -25.0 1.1
H27 2.220 -1.320 -2.867 2.202 -1.281 -2.882 9.0 -3.6 2.4 -0.2
H28 0.148 -2.315 -1.474 0.081 -2.341 -1.435 16.2 24.7 27.7 -0.3
H29 -0.186 -2.320 0.886 -0.087 -2.311 0.912 25.7 38.9 -25.6 1.1
H30 1.846 1.247 3.068 1.941 1.215 3.075 24.8 28.5 -16.4 0.7
H31 1.867 0.987 5.521 1.863 0.984 5.558 36.0 41.8 47.8 0.7
H32 -0.714 -2.241 5.348 -0.722 -2.191 5.321 10.4 26.4 -23.0 0.9
H33 -0.738 -2.099 2.920 -0.739 -2.127 2.860 -26.9 -35.6 -39.6 1.7

Sum of the work: 45.2 kcal/mol. Energy above the relaxed shape: 45.5 kcal/mol